Calculated interaction energies (isolated molecules, molecules kept rigid in the shapes that they have in contact, zero with the same shapes far apart, ±0.4 kJ/mol)

CO[SiH2]S and c1ccoc1, Si···O

| distance (Å) | energy (kJ/mol) |
| --- | --- |
| 2.95 | -10 |
| 3.15 | -19 |
| 3.35 | -21 |
| 3.55 | -20 |
| 3.75 | -17 |
| 4.05 | -13 |
| 4.35 | -10 |
| 4.85 | -6 |
| 5.35 | -4 |
| 6.35 | -2 |
| 7.35 | -1 |
| 9.35 | 0 |

CNC(N)=O and CCO, O···H

| distance (Å) | energy (kJ/mol) |
| --- | --- |
| 1.46 | -18 |
| 1.66 | -41 |
| 1.86 | -46 |
| 2.06 | -43 |
| 2.26 | -38 |
| 2.56 | -28 |
| 2.86 | -21 |
| 3.36 | -12 |
| 3.86 | -7 |
| 4.86 | -3 |
| 5.86 | -2 |
| 7.86 | -1 |